## Enthalpies of homolysis of C=CC(OC)OC=N, computed (gas phase, 298.15 K, ±1.9 kJ/mol)

bond	radicals formed	enthalpy of homolysis (kJ/mol)
C-H	[CH]=CC(OC)OC=N + [H] (hydrogen atom)	465
C-H	C=[C]C(OC)OC=N + [H] (hydrogen atom)	465
C-H	C=CC(OC)O[C]=N + [H] (hydrogen atom)	416
C-C	[CH]=C (vinyl radical) + CO[CH]OC=N	415
N-H	C=CC(OC)OC=[N] + [H] (hydrogen atom)	412
C-H	[CH2]OC(C=C)OC=N + [H] (hydrogen atom)	408
C-O	C=CC([O])OC + [CH]=N	401
C-H	C=C[C](OC)OC=N + [H] (hydrogen atom)	363
C-O	C=CC([O])OC=N + [CH3] (methyl radical)	350
C-O	C=C[CH]OC=N + C[O] (methoxy radical)	310
C-O	C=C[CH]OC + N=C[O]	282